Computed bond lengths and angles (gas phase, atoms numbered as in the SMILES, hydrogens last)

C[C@@H](c1c(NO)n[nH]c1F)[C@@]12CCC[C@]1(C(=O)O)CNCC2:

| bond | length (Å) |
| --- | --- |
| C1-C2 | 1.531 |
| C2-C3 | 1.508 |
| C3:C4 | 1.424 |
| C4-N5 | 1.413 |
| N5-O6 | 1.447 |
| C4:N7 | 1.327 |
| N7:N8 | 1.349 |
| N8:C9 | 1.343 |
| C9-F10 | 1.322 |
| C2-C11 | 1.567 |
| C11-C12 | 1.543 |
| C12-C13 | 1.543 |
| C13-C14 | 1.540 |
| C14-C15 | 1.531 |
| C15-C16 | 1.529 |
| C16=O17 | 1.204 |
| C16-O18 | 1.339 |
| C15-C19 | 1.539 |
| C19-N20 | 1.459 |
| N20-C21 | 1.461 |
| C21-C22 | 1.517 |
| C9:C3 | 1.370 |
| C15-C11 | 1.575 |
| C22-C11 | 1.541 |

| angle | value (degrees) |
| --- | --- |
| C1-C2-C3 | 109.9 |
| C1-C2-C11 | 116.2 |
| C3-C2-C11 | 111.6 |
| C2-C3-C4 | 132.7 |
| C2-C3-C9 | 126.2 |
| C4-C3-C9 | 101.2 |
| C3-C4-N5 | 127.7 |
| C3-C4-N7 | 113.3 |
| N5-C4-N7 | 119.0 |
| C4-N5-O6 | 108.2 |
| C4-N7-N8 | 104.3 |
| N7-N8-C9 | 111.0 |
| N8-C9-F10 | 119.7 |
| N8-C9-C3 | 110.1 |

C[C@@H](c1c(NO)n[nH]c1F)[C@]12CCC[C@@]1(C(=O)O)CNCC2:

| bond | length (Å) |
| --- | --- |
| C1-C2 | 1.536 |
| C2-C3 | 1.514 |
| C3:C4 | 1.424 |
| C4-N5 | 1.410 |
| N5-O6 | 1.428 |
| C4:N7 | 1.325 |
| N7:N8 | 1.352 |
| N8:C9 | 1.340 |
| C9-F10 | 1.324 |
| C2-C11 | 1.584 |
| C11-C12 | 1.539 |
| C12-C13 | 1.535 |
| C13-C14 | 1.542 |
| C14-C15 | 1.544 |
| C15-C16 | 1.507 |
| C16=O17 | 1.215 |
| C16-O18 | 1.335 |
| C15-C19 | 1.531 |
| C19-N20 | 1.453 |
| N20-C21 | 1.455 |
| C21-C22 | 1.520 |
| C9:C3 | 1.374 |
| C15-C11 | 1.582 |
| C22-C11 | 1.547 |

| angle | value (degrees) |
| --- | --- |
| C1-C2-C3 | 106.9 |
| C1-C2-C11 | 115.4 |
| C3-C2-C11 | 114.1 |
| C2-C3-C4 | 133.2 |
| C2-C3-C9 | 126.0 |
| C4-C3-C9 | 100.7 |
| C3-C4-N5 | 128.9 |
| C3-C4-N7 | 113.8 |
| N5-C4-N7 | 117.0 |
| C4-N5-O6 | 111.0 |
| C4-N7-N8 | 104.1 |
| N7-N8-C9 | 110.9 |
| N8-C9-F10 | 119.3 |
| N8-C9-C3 | 110.5 |

C[C@@H](c1c(NO)n[nH]c1F)[C@]12CCC[C@]1(C(=O)O)CNCC2:

| bond | length (Å) |
| --- | --- |
| C1-C2 | 1.539 |
| C2-C3 | 1.506 |
| C3:C4 | 1.420 |
| C4-N5 | 1.405 |
| N5-O6 | 1.418 |
| C4:N7 | 1.321 |
| N7:N8 | 1.357 |
| N8:C9 | 1.343 |
| C9-F10 | 1.321 |
| C2-C11 | 1.579 |
| C11-C12 | 1.534 |
| C12-C13 | 1.552 |
| C13-C14 | 1.548 |
| C14-C15 | 1.532 |
| C15-C16 | 1.563 |
| C16=O17 | 1.205 |
| C16-O18 | 1.334 |
| C15-C19 | 1.523 |
| C19-N20 | 1.480 |
| N20-C21 | 1.474 |
| C21-C22 | 1.533 |
| C9:C3 | 1.372 |
| C15-C11 | 1.568 |
| C22-C11 | 1.533 |

| angle | value (degrees) |
| --- | --- |
| C1-C2-C3 | 107.8 |
| C1-C2-C11 | 111.1 |
| C3-C2-C11 | 118.0 |
| C2-C3-C4 | 127.8 |
| C2-C3-C9 | 130.9 |
| C4-C3-C9 | 100.9 |
| C3-C4-N5 | 125.5 |
| C3-C4-N7 | 114.1 |
| N5-C4-N7 | 120.4 |
| C4-N5-O6 | 111.5 |
| C4-N7-N8 | 103.8 |
| N7-N8-C9 | 110.9 |
| N8-C9-F10 | 119.0 |
| N8-C9-C3 | 110.2 |

C[C@@H](c1c[nH]c(C(C)(C)C)n1)c1nnon1:

| bond | length (Å) |
| --- | --- |
| C1-C2 | 1.526 |
| C2-C3 | 1.498 |
| C3:C4 | 1.365 |
| C4:N5 | 1.377 |
| N5:C6 | 1.361 |
| C6-C7 | 1.504 |
| C7-C8 | 1.527 |
| C7-C9 | 1.530 |
| C7-C10 | 1.531 |
| C6:N11 | 1.315 |
| C2-C12 | 1.494 |
| C12:N13 | 1.387 |
| N13:N14 | 1.252 |
| N14:O15 | 1.392 |
| O15:N16 | 1.359 |
| N11:C3 | 1.376 |
| N16:C12 | 1.297 |

| angle | value (degrees) |
| --- | --- |
| C1-C2-C3 | 111.8 |
| C1-C2-C12 | 111.3 |
| C3-C2-C12 | 109.2 |
| C2-C3-C4 | 129.0 |
| C2-C3-N11 | 120.6 |
| C4-C3-N11 | 110.4 |
| C3-C4-N5 | 105.1 |
| C4-N5-C6 | 107.8 |
| N5-C6-C7 | 124.3 |
| N5-C6-N11 | 110.7 |
| C7-C6-N11 | 125.0 |
| C6-C7-C8 | 110.9 |
| C6-C7-C9 | 108.7 |
| C6-C7-C10 | 108.3 |